# Computed vibrations of O=Cc1nc(NC(=O)[C@@H]2COC[C@@H]3CCCC[C@@H]32)n[nH]1, C13H18N4O3 (isolated molecules, harmonic)

Harmonic vibrations (cm^-1): 18, 35, 50, 73, 87, 116, 127, 138, 170, 186, 220, 248, 254, 290, 315, 336, 355, 374, 399, 413, 457, 479, 538, 547, 566, 594, 614, 628, 661, 694, 747, 763, 776, 778, 805, 843, 870, 888, 916, 946, 964, 981, 999, 1007, 1008, 1019, 1036, 1063, 1077, 1080, 1106, 1128, 1152, 1157, 1168, 1182, 1184, 1219, 1236, 1262, 1270, 1293, 1294, 1312, 1318, 1331, 1343, 1352, 1354, 1362, 1370, 1377, 1381, 1383, 1393, 1414, 1415, 1437, 1456, 1491, 1497, 1498, 1504, 1508, 1512, 1520, 1574, 1602, 1748, 1755, 2974, 3011, 3018, 3026, 3029, 3033, 3038, 3046, 3054, 3072, 3080, 3080, 3086, 3093, 3098, 3120, 3594, 3658
Zero-point energy: 199.4 kcal/mol
Entropy at 298.15 K (vibrations below 60 cm^-1 counted as 60): 560.4 J/(mol K)
Rotational constants (GHz): 0.471, 0.231, 0.202